Calculated positions (Å) and forces (eV/Å, ±0.009), distorted molecules. Atoms in the order of the SMILES, hydrogens last

C/N=C(\Cc1ccc(Cl)cc1)C(C)(C)C

Energy above the relaxed shape: 0.55 eV

atom	x (Å)	y (Å)	z (Å)	Fx (eV/Å)	Fy (eV/Å)	Fz (eV/Å)
C1	-2.84	0.69	0.57	0.69	0.46	-0.44
N2	-1.87	-0.19	1.20	-0.14	0.00	-0.22
C3	-0.90	-0.64	0.50	1.29	-0.52	0.31
C4	-0.64	-0.32	-0.95	-1.36	-3.34	-0.42
C5	0.13	0.86	-1.24	0.89	1.74	-1.95
C6	0.27	1.90	-0.33	-0.21	-0.30	0.75
C7	0.97	3.03	-0.61	1.37	1.69	-1.24
C8	1.56	3.18	-1.91	-1.09	-0.97	1.32
Cl9	2.44	4.56	-2.31	0.62	1.06	-0.07
C10	1.41	2.20	-2.86	-1.26	-1.28	0.89
C11	0.65	1.03	-2.55	1.23	1.76	1.40
C12	0.14	-1.62	1.16	-1.25	0.92	1.13
C13	-0.15	-3.01	0.66	0.84	-0.56	-0.15
C14	1.57	-1.22	0.84	-0.64	0.88	-0.34
C15	-0.06	-1.57	2.72	-0.68	-2.23	-1.43
H16	-3.23	1.35	1.33	-0.06	0.14	0.06
H17	-2.43	1.31	-0.26	-0.43	-0.50	0.65
H18	-3.67	0.10	0.20	-0.14	-0.11	-0.14
H19	-0.11	-1.22	-1.42	-0.67	1.05	0.59
H20	-1.62	-0.29	-1.46	0.51	0.11	0.12
H21	-0.17	1.78	0.65	0.01	0.02	0.07
H22	1.13	3.87	0.10	-0.29	-0.80	-0.42
H23	1.86	2.34	-3.82	0.21	-0.04	-0.58
H24	0.61	0.25	-3.26	-0.28	-0.70	-0.62
H25	0.51	-3.75	1.13	0.34	0.18	0.06
H26	-1.12	-3.36	0.92	-1.10	0.02	0.06
H27	0.01	-3.10	-0.41	-0.11	-0.03	-0.24
H28	2.23	-1.92	1.31	0.50	-0.28	0.36
H29	1.77	-1.25	-0.23	0.05	0.10	0.11
H30	1.76	-0.20	1.21	0.15	-0.56	-0.21
H31	0.10	-0.60	3.06	0.36	1.48	0.73
H32	-1.09	-1.88	3.00	0.89	0.24	-0.27
H33	0.66	-2.29	3.14	-0.24	0.38	0.13

CC(=O)C[C@@H](O)/C=C\N

Energy above the relaxed shape: 4.23 eV

atom	x (Å)	y (Å)	z (Å)	Fx (eV/Å)	Fy (eV/Å)	Fz (eV/Å)
C1	-1.23	2.96	-1.61	7.27	-2.36	12.80
C2	-0.89	1.27	-1.28	5.54	14.37	9.66
O3	-1.35	0.57	-1.94	-7.29	-12.47	-10.95
C4	-0.09	0.96	-0.03	0.15	3.81	0.94
C5	-0.03	-0.53	0.19	-0.30	3.78	5.93
O6	0.52	-1.03	-0.82	2.49	-4.19	-8.51
C7	0.82	-0.82	1.43	-1.32	1.19	-0.24
C8	1.15	-2.00	1.87	0.84	-3.97	-0.70
N9	0.86	-3.23	1.16	-1.92	3.09	-3.23
H10	-0.17	3.45	-1.36	-2.24	-0.66	-1.48
H11	-1.74	3.26	-0.58	0.23	-0.43	-2.47
H12	-1.67	3.08	-2.41	-4.08	1.41	-7.57
H13	0.92	1.50	-0.27	-1.40	-1.39	0.81
H14	-0.58	1.59	0.83	0.93	-1.24	-1.46
H15	-1.02	-0.87	0.29	-1.82	-0.60	0.81
H16	-0.10	-0.97	-1.61	1.30	-0.17	1.46
H17	1.09	0.01	2.05	0.08	0.55	0.28
H18	1.72	-2.18	2.79	-0.23	0.32	-0.26
H19	0.66	-3.08	0.08	0.57	-0.12	3.23
H20	1.30	-4.09	1.26	1.19	-0.94	0.96

CCC(=O)/C=C(\O)c1ccc([N+](=O)[O-])cc1

Energy above the relaxed shape: 1.02 eV

atom	x (Å)	y (Å)	z (Å)	Fx (eV/Å)	Fy (eV/Å)	Fz (eV/Å)
C1	4.21	-2.89	0.26	0.39	0.33	0.21
C2	3.42	-1.55	0.28	0.54	-0.97	0.37
C3	1.93	-1.84	0.14	0.78	3.53	0.06
O4	1.52	-2.97	0.03	-1.31	-1.52	-0.21
C5	1.10	-0.61	0.10	-2.23	-1.86	-0.55
C6	-0.31	-0.76	-0.10	3.26	2.73	1.29
O7	-0.87	-1.92	-0.16	0.63	-2.60	-0.57
C8	-1.23	0.45	-0.10	2.19	-2.98	-0.56
C9	-0.77	1.63	0.43	-4.37	0.49	-1.33
C10	-1.71	2.66	0.40	1.85	1.79	1.21
C11	-2.91	2.48	-0.17	-3.25	-0.89	-1.91
N12	-3.90	3.62	-0.28	1.42	-1.09	1.44
O13	-4.98	3.44	-0.77	-0.37	-0.03	-0.54
O14	-3.52	4.63	0.28	-0.18	1.29	-0.02
C15	-3.39	1.27	-0.71	2.86	0.25	0.14
C16	-2.43	0.23	-0.72	-1.90	2.18	0.97
H17	4.04	-3.47	-0.65	-0.04	0.32	-0.16
H18	5.29	-2.66	0.31	-0.55	-0.30	0.10
H19	3.92	-3.59	1.07	0.21	0.80	-0.26
H20	3.73	-0.85	-0.51	-0.16	-0.51	0.26
H21	3.62	-1.02	1.24	-0.32	-0.33	-0.50
H22	1.58	0.34	0.14	-0.10	0.09	-0.03
H23	-0.08	-2.63	-0.19	-1.17	1.15	0.29
H24	0.08	1.75	0.94	3.09	0.20	1.52
H25	-1.48	3.65	0.84	-0.11	-0.72	-0.37
H26	-4.30	1.23	-1.23	-1.06	-0.14	-0.23
H27	-2.72	-0.73	-1.04	-0.09	-1.20	-0.63

CS(=O)(=O)C[C@@](O)(S)C#N

Energy above the relaxed shape: 1.47 eV

atom	x (Å)	y (Å)	z (Å)	Fx (eV/Å)	Fy (eV/Å)	Fz (eV/Å)
C1	-0.76	-1.37	-1.58	-3.58	1.61	2.21
S2	0.59	-0.31	-1.32	1.59	-1.00	-4.50
O3	1.57	-1.13	-0.64	0.15	0.58	0.41
O4	0.95	0.19	-2.69	-0.83	-0.34	3.41
C5	0.06	1.01	-0.27	2.59	0.32	-0.40
C6	0.16	0.66	1.20	5.13	4.85	-0.26
O7	1.61	0.44	1.57	-2.70	0.40	-0.24
S8	-0.29	2.27	2.05	-0.06	-0.89	1.12
C9	-0.67	-0.31	1.60	-7.06	-9.43	3.54
N10	-1.41	-1.25	1.92	4.22	5.54	-1.88
H11	-1.61	-0.77	-2.03	1.16	-0.77	-0.02
H12	-1.20	-1.65	-0.57	0.90	-0.01	-1.24
H13	-0.50	-2.23	-2.15	0.53	-0.63	-0.61
H14	-0.90	1.28	-0.59	-1.56	0.58	-0.39
H15	0.82	1.80	-0.56	-0.96	-0.62	0.60
H16	1.88	-0.23	0.93	0.41	-0.54	-0.24
H17	-0.32	1.78	3.37	0.08	0.36	-1.50

C/N=C(\CCC(C)=O)S(C)(=O)=O

Energy above the relaxed shape: 0.46 eV

atom	x (Å)	y (Å)	z (Å)	Fx (eV/Å)	Fy (eV/Å)	Fz (eV/Å)
C1	2.32	-0.62	1.56	-0.02	-0.02	-0.01
N2	1.88	0.22	0.45	0.02	0.02	0.01
C3	0.93	-0.18	-0.28	-0.01	-0.01	-0.03
C4	0.14	-1.46	-0.25	-0.03	0.01	0.03
C5	-1.36	-1.24	-0.16	-0.19	-0.17	-0.52
C6	-1.75	-0.44	1.07	-5.98	-0.70	-7.47
C7	-3.09	0.23	1.03	-0.41	0.04	-0.29
O8	-1.06	-0.35	1.94	6.60	0.81	8.29
S9	0.43	0.96	-1.58	0.00	-0.04	-0.03
C10	1.73	2.15	-1.66	0.01	0.03	0.03
O11	-0.77	1.63	-1.13	-0.01	0.02	0.02
O12	0.39	0.22	-2.80	0.01	0.01	0.01
H13	1.51	-0.72	2.28	0.01	-0.01	0.00
H14	3.17	-0.14	2.03	0.01	0.01	0.01
H15	2.62	-1.61	1.21	0.00	0.00	0.01
H16	0.37	-2.01	-1.17	0.00	0.00	0.01
H17	0.48	-2.05	0.59	0.02	-0.01	0.00
H18	-1.76	-0.74	-1.05	0.02	-0.04	-0.03
H19	-1.87	-2.20	-0.09	0.02	0.00	-0.02
H20	-3.04	1.06	0.33	-0.03	0.01	0.00
H21	-3.86	-0.46	0.67	-0.04	0.04	0.01
H22	-3.35	0.60	2.02	0.01	-0.01	0.01
H23	1.81	2.65	-0.71	0.00	0.00	-0.02
H24	2.65	1.65	-1.93	0.01	-0.01	-0.01
H25	1.42	2.83	-2.45	0.00	0.00	0.00

CC(=O)c1ccc(-c2ccc(C#N)cc2)cc1

Energy above the relaxed shape: 2.37 eV

atom	x (Å)	y (Å)	z (Å)	Fx (eV/Å)	Fy (eV/Å)	Fz (eV/Å)
C1	4.82	-1.43	-0.41	2.02	-1.16	1.38
C2	3.87	-1.44	0.76	-0.41	-0.73	3.15
O3	4.11	-1.88	1.94	-0.11	1.47	-4.68
C4	2.49	-0.88	0.47	3.96	-1.68	0.89
C5	2.11	-0.43	-0.72	-4.34	0.67	1.44
C6	0.78	-0.04	-0.85	0.06	1.59	-2.60
C7	-0.15	0.01	0.15	0.12	-1.27	2.42
C8	-1.56	0.44	-0.02	3.77	4.13	-3.01
C9	-1.74	1.69	-0.82	-1.32	-3.40	2.04
C10	-3.06	2.05	-0.98	1.65	4.75	-2.86
C11	-4.15	1.48	-0.41	2.78	-4.25	1.74
C12	-5.41	1.90	-0.67	-7.12	2.58	-0.25
N13	-6.55	2.29	-0.74	3.93	-1.43	0.00
C14	-3.89	0.28	0.35	-1.25	0.99	-0.25
C15	-2.59	-0.18	0.53	-2.72	0.46	0.03
C16	0.31	-0.46	1.43	1.84	-0.04	-3.76
C17	1.64	-0.93	1.48	-4.06	-0.57	7.03
H18	4.49	-2.05	-1.24	-0.21	-0.09	0.14
H19	5.80	-1.82	-0.02	-0.87	0.13	-0.54
H20	5.06	-0.46	-0.80	-0.36	0.61	0.00
H21	2.74	-0.32	-1.47	2.88	0.36	-3.76
H22	0.49	0.40	-1.83	0.12	-0.55	0.58
H23	-0.88	2.21	-1.21	-0.09	0.14	-0.18
H24	-3.24	3.01	-1.63	0.20	-1.91	1.27
H25	-4.74	-0.27	0.78	0.35	0.28	-0.14
H26	-2.43	-1.00	1.12	0.23	-1.92	1.17
H27	-0.37	-0.52	2.20	-1.01	-0.10	1.87
H28	1.91	-1.35	2.58	-0.04	0.95	-3.10